**Enthalpies of homolysis, calculated (isolated molecules, 298.15 K, machine-learned potential, ±0.6 kcal/mol)**

CC(=O)Nc1cccc(Cl)n1

| bond | radicals formed | enthalpy of homolysis (kcal/mol) |
| --- | --- | --- |
| C-H | CC(=O)Nc1cc[c]c(Cl)n1 + hydrogen atom ([H]) | 115.7 |
| C-H | CC(=O)Nc1[c]ccc(Cl)n1 + hydrogen atom ([H]) | 115.0 |
| C-H | CC(=O)Nc1c[c]cc(Cl)n1 + hydrogen atom ([H]) | 112.8 |
| C-N | CC([NH])=O + Clc1ccc[c]n1 | 111.8 |
| N-H | CC(=O)[N]c1cccc(Cl)n1 + hydrogen atom ([H]) | 104.8 |
| C-H | [CH2]C(=O)Nc1cccc(Cl)n1 + hydrogen atom ([H]) | 98.0 |
| C-Cl | CC(=O)Nc1ccc[c]n1 + chlorine atom ([Cl]) | 93.4 |
| C-C | methyl radical ([CH3]) + O=[C]Nc1cccc(Cl)n1 | 89.1 |
| C-N | acetyl radical (C[C]=O) + [NH]c1cccc(Cl)n1 | 87.2 |

CC(=O)Nc1cccc(F)n1

| bond | radicals formed | enthalpy of homolysis (kcal/mol) |
| --- | --- | --- |
| C-F | CC(=O)Nc1ccc[c]n1 + fluorine atom ([F]) | 126.8 |
| C-H | CC(=O)Nc1cc[c]c(F)n1 + hydrogen atom ([H]) | 116.2 |
| C-H | CC(=O)Nc1[c]ccc(F)n1 + hydrogen atom ([H]) | 115.5 |
| C-H | CC(=O)Nc1c[c]cc(F)n1 + hydrogen atom ([H]) | 113.1 |
| C-N | CC([NH])=O + Fc1ccc[c]n1 | 112.1 |
| N-H | CC(=O)[N]c1cccc(F)n1 + hydrogen atom ([H]) | 104.2 |
| C-H | [CH2]C(=O)Nc1cccc(F)n1 + hydrogen atom ([H]) | 98.0 |
| C-C | methyl radical ([CH3]) + O=[C]Nc1cccc(F)n1 | 89.0 |
| C-N | acetyl radical (C[C]=O) + [NH]c1cccc(F)n1 | 86.8 |

CC(=O)Nc1cccc(N)n1

| bond | radicals formed | enthalpy of homolysis (kcal/mol) |
| --- | --- | --- |
| C-H | CC(=O)Nc1[c]ccc(N)n1 + hydrogen atom ([H]) | 115.5 |
| C-H | CC(=O)Nc1cc[c]c(N)n1 + hydrogen atom ([H]) | 114.2 |
| C-H | CC(=O)Nc1c[c]cc(N)n1 + hydrogen atom ([H]) | 112.4 |
| C-N | CC([NH])=O + Nc1ccc[c]n1 | 110.8 |
| C-N | CC(=O)Nc1ccc[c]n1 + amino radical ([NH2]) | 105.4 |
| N-H | CC(=O)[N]c1cccc(N)n1 + hydrogen atom ([H]) | 99.6 |
| C-H | [CH2]C(=O)Nc1cccc(N)n1 + hydrogen atom ([H]) | 97.9 |
| N-H | CC(=O)Nc1cccc([NH])n1 + hydrogen atom ([H]) | 94.5 |
| C-C | methyl radical ([CH3]) + Nc1cccc(N[C]=O)n1 | 88.2 |
| C-N | acetyl radical (C[C]=O) + [NH]c1cccc(N)n1 | 85.6 |

CC(=O)Nc1cccc(NC(C)=O)n1

| bond | radicals formed | enthalpy of homolysis (kcal/mol) |
| --- | --- | --- |
| C-H | CC(=O)Nc1[c]ccc(NC(C)=O)n1 + hydrogen atom ([H]) | 115.2 |
| C-H | CC(=O)Nc1c[c]cc(NC(C)=O)n1 + hydrogen atom ([H]) | 112.6 |
| C-N | CC([NH])=O + CC(=O)Nc1ccc[c]n1 | 110.7 |
| N-H | CC(=O)[N]c1cccc(NC(C)=O)n1 + hydrogen atom ([H]) | 102.8 |
| C-H | [CH2]C(=O)Nc1cccc(NC(C)=O)n1 + hydrogen atom ([H]) | 97.9 |
| C-C | methyl radical ([CH3]) + CC(=O)Nc1cccc(N[C]=O)n1 | 88.4 |
| C-N | acetyl radical (C[C]=O) + CC(=O)Nc1cccc([NH])n1 | 86.3 |

CC(=O)Nc1cccc([N+](=O)[O-])n1

| bond | radicals formed | enthalpy of homolysis (kcal/mol) |
| --- | --- | --- |
| C-H | CC(=O)Nc1cc[c]c([N+](=O)[O-])n1 + hydrogen atom ([H]) | 116.4 |
| C-H | CC(=O)Nc1[c]ccc([N+](=O)[O-])n1 + hydrogen atom ([H]) | 114.9 |
| C-H | CC(=O)Nc1c[c]cc([N+](=O)[O-])n1 + hydrogen atom ([H]) | 113.3 |
| C-N | CC([NH])=O + O=[N+]([O-])c1ccc[c]n1 | 112.8 |
| N-H | CC(=O)[N]c1cccc([N+](=O)[O-])n1 + hydrogen atom ([H]) | 106.8 |
| C-H | [CH2]C(=O)Nc1cccc([N+](=O)[O-])n1 + hydrogen atom ([H]) | 98.0 |
| C-C | methyl radical ([CH3]) + O=[C]Nc1cccc([N+](=O)[O-])n1 | 89.7 |
| C-N | acetyl radical (C[C]=O) + [NH]c1cccc([N+](=O)[O-])n1 | 88.9 |
| C-N | CC(=O)Nc1ccc[c]n1 + O=[N+][O-] | 67.2 |

CC(=O)Oc1cccc(-c2ccccc2)n1

| bond | radicals formed | enthalpy of homolysis (kcal/mol) |
| --- | --- | --- |
| C-C | CC(=O)Oc1ccc[c]n1 + phenyl radical ([c]1ccccc1) | 115.4 |
| C-H | CC(=O)Oc1[c]ccc(-c2ccccc2)n1 + hydrogen atom ([H]) | 114.6 |
| C-H | CC(=O)Oc1cc[c]c(-c2ccccc2)n1 + hydrogen atom ([H]) | 112.9 |
| C-H | CC(=O)Oc1cccc(-c2cc[c]cc2)n1 + hydrogen atom ([H]) | 112.9 |
| C-H | CC(=O)Oc1cccc(-c2c[c]ccc2)n1 + hydrogen atom ([H]) | 112.6 |
| C-H | CC(=O)Oc1c[c]cc(-c2ccccc2)n1 + hydrogen atom ([H]) | 112.6 |
| C-H | CC(=O)Oc1cccc(-c2[c]cccc2)n1 + hydrogen atom ([H]) | 111.6 |
| C-H | [CH2]C(=O)Oc1cccc(-c2ccccc2)n1 + hydrogen atom ([H]) | 98.8 |
| C-O | CC([O])=O + [c]1cccc(-c2ccccc2)n1 | 98.3 |
| C-C | methyl radical ([CH3]) + O=[C]Oc1cccc(-c2ccccc2)n1 | 92.2 |
| C-O | acetyl radical (C[C]=O) + [O]c1cccc(-c2ccccc2)n1 | 80.1 |

CC(=O)Oc1cccc(C(=O)O)n1

| bond | radicals formed | enthalpy of homolysis (kcal/mol) |
| --- | --- | --- |
| C-H | CC(=O)Oc1cc[c]c(C(=O)O)n1 + hydrogen atom ([H]) | 116.8 |
| C-H | CC(=O)Oc1[c]ccc(C(=O)O)n1 + hydrogen atom ([H]) | 114.5 |
| C-H | CC(=O)Oc1c[c]cc(C(=O)O)n1 + hydrogen atom ([H]) | 113.3 |
| C-O | CC(=O)Oc1cccc([C]=O)n1 + hydroxyl radical ([OH]) | 112.6 |
| O-H | CC(=O)Oc1cccc(C([O])=O)n1 + hydrogen atom ([H]) | 112.5 |
| C-C | CC(=O)Oc1ccc[c]n1 + O=[C]O | 102.9 |
| C-O | CC([O])=O + O=C(O)c1ccc[c]n1 | 99.4 |
| C-H | [CH2]C(=O)Oc1cccc(C(=O)O)n1 + hydrogen atom ([H]) | 98.6 |
| C-C | methyl radical ([CH3]) + O=[C]Oc1cccc(C(=O)O)n1 | 93.6 |
| C-O | acetyl radical (C[C]=O) + [O]c1cccc(C(=O)O)n1 | 80.8 |

CC(=O)Oc1cccc(C(C)(C)C)n1

| bond | radicals formed | enthalpy of homolysis (kcal/mol) |
| --- | --- | --- |
| C-H | CC(=O)Oc1[c]ccc(C(C)(C)C)n1 + hydrogen atom ([H]) | 114.9 |
| C-H | CC(=O)Oc1cc[c]c(C(C)(C)C)n1 + hydrogen atom ([H]) | 112.9 |
| C-H | CC(=O)Oc1c[c]cc(C(C)(C)C)n1 + hydrogen atom ([H]) | 112.3 |
| C-H | [CH2]C(C)(C)c1cccc(OC(C)=O)n1 + hydrogen atom ([H]) | 102.6 |
| C-H | [CH2]C(=O)Oc1cccc(C(C)(C)C)n1 + hydrogen atom ([H]) | 98.8 |
| C-O | CC([O])=O + CC(C)(C)c1ccc[c]n1 | 98.2 |
| C-C | CC(=O)Oc1ccc[c]n1 + tert-butyl radical (C[C](C)C) | 97.6 |
| C-C | methyl radical ([CH3]) + CC(C)(C)c1cccc(O[C]=O)n1 | 92.0 |
| C-O | acetyl radical (C[C]=O) + CC(C)(C)c1cccc([O])n1 | 80.2 |
| C-C | C[C](C)c1cccc(OC(C)=O)n1 + methyl radical ([CH3]) | 76.0 |